**Torsional energies, calculated (isolated molecules, the rest relaxed at each angle, atoms numbered as in the SMILES, hydrogens last, ±0.4 kJ/mol)**

C[Si](C)(C)[C@@H](F)Cl:

| C1-Si2-C5-F6 angle (degrees) | torsional energy (kJ/mol) |
| --- | --- |
| -150 | 5.7 |
| -120 | 10.7 |
| -90 | 4.9 |
| -60 | 0.0 |
| -30 | 5.4 |
| 0 | 10.7 |
| 30 | 5.0 |
| 60 | 0.0 |
| 90 | 5.6 |
| 120 | 10.7 |
| 150 | 4.7 |
| 180 | 0.0 |

C[Si](C)(C)[C@@H]1CCCC1=O:

| C1-Si2-C5-C6 angle (degrees) | torsional energy (kJ/mol) |
| --- | --- |
| -150 | 2.7 |
| -120 | 10.1 |
| -90 | 8.5 |
| -60 | 0.9 |
| -30 | 2.8 |
| 0 | 10.2 |
| 30 | 8.1 |
| 60 | 0.6 |
| 90 | 3.0 |
| 120 | 10.2 |
| 150 | 8.4 |
| 180 | 0.7 |

FC(F)(F)C1C=COC=C1:

| F1-C2-C5-C6 angle (degrees) | torsional energy (kJ/mol) |
| --- | --- |
| -150 | 8.6 |
| -120 | 19.0 |
| -90 | 8.5 |
| -60 | 0.0 |
| -30 | 8.9 |
| 0 | 19.1 |
| 30 | 8.9 |
| 60 | 0.0 |
| 90 | 8.5 |
| 120 | 19.0 |
| 150 | 8.6 |
| 180 | 0.0 |